Computed acidities (gas phase, 298.15 K, from a machine-learned potential, ±1.8 kJ/mol):

**CC(CC=O)c1ccco1**

ion formed: atom | deprotonation enthalpy (kJ/mol)
- CC([CH-]C=O)c1ccco1: C | 1507.2

**CC(CC=O)c1cccs1**

- CC([CH-]C=O)c1cccs1: C | 1496.7

**CC(CN)CC=O**

- CC([CH-]C=O)CN: C | 1509.8

**CC(C[SiH3])CC=O**

- CC([CH-]C=O)C[SiH3]: C | 1504.1

**CC(F)CC=O**

- CC(F)[CH-]C=O: C | 1487.7

**CC(N)CC=O**

- CC(N)[CH-]C=O: C | 1511.1
- CC([NH-])CC=O: N | 1613.1

**CC(O)CC=O**

- CC(O)[CH-]C=O: C | 1486.3
- CC([O-])CC=O: O | 1535.7